# Vibrations, computed (gas phase, harmonic)

## C#C[C@@]1([Si](C)(C)CNC)CCC[C@@H]1NC, C12H24N2Si

Vibrational wavenumbers, cm⁻¹: 28, 47, 73, 89, 100, 116, 124, 132, 138, 155, 161, 171, 189, 202, 213, 217, 245, 259, 288, 305, 316, 353, 389, 426, 468, 508, 539, 579, 608, 637, 643, 680, 695, 701, 734, 764, 796, 827, 842, 861, 868, 874, 905, 942, 959, 967, 986, 1014, 1036, 1061, 1090, 1104, 1126, 1142, 1155, 1165, 1173, 1195, 1212, 1253, 1268, 1270, 1280, 1288, 1301, 1318, 1339, 1345, 1353, 1386, 1452, 1454, 1457, 1465, 1467, 1469, 1482, 1490, 1492, 1495, 1500, 1503, 1511, 1519, 1522, 1571, 2144, 2921, 2973, 2977, 3015, 3025, 3028, 3028, 3031, 3032, 3042, 3065, 3074, 3098, 3101, 3108, 3110, 3111, 3112, 3117, 3120, 3132, 3412, 3462, 3513
Zero-point energy: 9.336 eV
Entropy at 298.15 K (vibrations below 60 cm^-1 counted as 60): 590.3 J/(mol K)
Rotational constants (GHz): 0.581, 0.484, 0.390

## C#C[C@@]1([Si](C)(C)CNC)CCC[C@H]1NC, C12H24N2Si

Vibrational wavenumbers, cm⁻¹: 31, 59, 77, 89, 94, 102, 111, 120, 128, 148, 156, 172, 186, 191, 206, 216, 226, 247, 265, 274, 320, 360, 392, 419, 461, 479, 555, 608, 644, 646, 658, 689, 694, 702, 727, 766, 788, 791, 836, 836, 858, 866, 869, 924, 953, 979, 1003, 1022, 1031, 1046, 1078, 1121, 1122, 1139, 1151, 1170, 1172, 1206, 1219, 1261, 1262, 1275, 1282, 1288, 1298, 1305, 1326, 1336, 1358, 1384, 1454, 1456, 1458, 1463, 1465, 1474, 1480, 1487, 1493, 1494, 1500, 1502, 1506, 1515, 1522, 1528, 2141, 2918, 2971, 2989, 3023, 3026, 3030, 3034, 3043, 3053, 3066, 3069, 3071, 3093, 3105, 3107, 3108, 3114, 3116, 3117, 3121, 3126, 3459, 3498, 3517
Zero-point energy: 9.329 eV
Entropy at 298.15 K (vibrations below 60 cm^-1 counted as 60): 597.4 J/(mol K)
Rotational constants (GHz): 0.589, 0.456, 0.395

## C#C[C@@]1([Si](C)(C)C[N+](=O)[O-])CCS[C@H]1NO, C9H16N2O3SSi

Vibrational wavenumbers, cm⁻¹: 28, 49, 62, 92, 102, 107, 120, 132, 139, 141, 160, 165, 183, 189, 203, 236, 251, 282, 314, 360, 394, 432, 454, 472, 474, 482, 576, 609, 629, 658, 670, 696, 702, 710, 715, 741, 752, 775, 787, 829, 858, 868, 873, 907, 945, 959, 979, 998, 1039, 1081, 1088, 1180, 1187, 1206, 1226, 1232, 1267, 1293, 1300, 1307, 1315, 1348, 1404, 1415, 1444, 1458, 1459, 1466, 1471, 1482, 1495, 1511, 1593, 2151, 3032, 3033, 3045, 3069, 3090, 3093, 3100, 3115, 3117, 3121, 3124, 3130, 3171, 3457, 3499, 3780
Zero-point energy: 6.798 eV
Entropy at 298.15 K (vibrations below 60 cm^-1 counted as 60): 589.5 J/(mol K)
Rotational constants (GHz): 0.590, 0.371, 0.300

## C#C[C@@]12[C@@H](CO)CCCN[C@@H]1N(C(=O)O)[C@H](C(C)C)C[C@H]2Br, C16H25BrN2O3

Vibrational wavenumbers, cm⁻¹: 38, 47, 66, 79, 87, 98, 110, 123, 135, 137, 164, 176, 203, 212, 219, 231, 240, 262, 269, 288, 308, 337, 354, 362, 374, 382, 418, 424, 429, 451, 490, 506, 509, 542, 550, 569, 618, 623, 652, 659, 662, 684, 709, 750, 780, 810, 821, 859, 861, 886, 919, 926, 938, 949, 966, 976, 990, 1004, 1030, 1035, 1039, 1072, 1102, 1106, 1115, 1131, 1141, 1153, 1158, 1167, 1181, 1197, 1218, 1220, 1235, 1246, 1251, 1279, 1292, 1300, 1308, 1314, 1340, 1360, 1366, 1377, 1383, 1386, 1394, 1399, 1403, 1407, 1411, 1412, 1424, 1428, 1432, 1477, 1485, 1489, 1491, 1494, 1496, 1505, 1509, 1513, 1515, 1524, 1780, 2158, 2960, 3028, 3032, 3034, 3034, 3037, 3044, 3064, 3073, 3076, 3083, 3086, 3092, 3105, 3106, 3108, 3115, 3117, 3119, 3122, 3141, 3453, 3564, 3807, 3819
Zero-point energy: 10.979 eV
Entropy at 298.15 K (vibrations below 60 cm^-1 counted as 60): 646.0 J/(mol K)
Rotational constants (GHz): 0.291, 0.213, 0.170

## C#C[C@@]12[C@@H](C)C[C@]1(N)[C@H](F)[C@H](C(C)=O)[C@@H]2O, C12H16FNO2

Vibrational wavenumbers, cm⁻¹: 50, 68, 111, 120, 125, 142, 159, 173, 204, 222, 247, 268, 286, 300, 310, 342, 377, 401, 411, 443, 466, 514, 539, 556, 566, 616, 628, 635, 640, 651, 712, 774, 830, 857, 873, 891, 928, 945, 961, 987, 996, 1006, 1043, 1055, 1088, 1119, 1132, 1154, 1170, 1190, 1212, 1222, 1226, 1259, 1274, 1289, 1301, 1320, 1340, 1355, 1374, 1387, 1394, 1401, 1418, 1434, 1476, 1483, 1486, 1499, 1504, 1650, 1756, 2161, 3025, 3034, 3045, 3048, 3052, 3086, 3107, 3115, 3118, 3122, 3140, 3165, 3459, 3489, 3577, 3758
Zero-point energy: 7.181 eV
Entropy at 298.15 K (vibrations below 60 cm^-1 counted as 60): 520.1 J/(mol K)
Rotational constants (GHz): 0.881, 0.428, 0.406

## C#C[C@@]12[C@H](C)C[C@@]1(N)[C@@H](F)[C@H](C(C)=O)[C@@H]2O, C12H16FNO2

Vibrational wavenumbers, cm⁻¹: 75, 89, 114, 128, 134, 146, 172, 186, 202, 217, 230, 270, 286, 299, 326, 328, 366, 408, 431, 460, 496, 520, 535, 548, 588, 602, 632, 657, 694, 728, 748, 777, 810, 814, 856, 913, 919, 934, 954, 1000, 1007, 1025, 1039, 1059, 1071, 1093, 1108, 1110, 1149, 1178, 1191, 1200, 1218, 1225, 1240, 1260, 1275, 1298, 1328, 1348, 1379, 1394, 1398, 1415, 1421, 1470, 1483, 1487, 1489, 1500, 1518, 1681, 1758, 2156, 3043, 3046, 3063, 3082, 3091, 3103, 3110, 3110, 3120, 3144, 3162, 3165, 3454, 3461, 3584, 3605
Zero-point energy: 7.185 eV
Entropy at 298.15 K (vibrations below 60 cm^-1 counted as 60): 512.2 J/(mol K)
Rotational constants (GHz): 0.791, 0.498, 0.437